**Computed geometry (isolated molecules, Å, at the energy minimum)**

32
C10H18O3S
C 0.160 2.146 1.167
C 1.065 -0.393 -1.647
H -0.173 -4.254 -1.030
H -1.896 -4.738 -0.918
H 1.848 3.268 0.391
O -2.724 -2.364 0.456
C -0.258 -1.559 0.181
H -0.944 -4.483 0.573
C 1.256 0.862 -0.774
C -0.893 2.910 0.370
C 1.412 2.995 1.353
H 2.318 1.012 -0.584
H 1.175 3.919 1.880
C 0.909 -1.621 -0.802
C 0.506 0.775 0.568
H -1.348 0.210 -0.400
H -1.823 2.351 0.276
O 1.625 -2.596 -0.859
H -1.123 3.852 0.866
H -1.340 -0.092 1.328
H 0.913 1.727 -1.341
H -0.260 1.947 2.158
H -0.540 3.151 -0.634
C -0.723 -0.123 0.431
S -1.640 -2.496 -0.473
C -1.091 -4.170 -0.457
H 1.175 0.286 1.287
H 0.137 -0.306 -2.218
H 0.042 -2.053 1.107
O -1.819 -2.089 -1.839
H 1.887 -0.537 -2.343
H 2.170 2.463 1.928
SMILES: CC(C)[C@@H]1CCC(=O)[C@H](S(C)(=O)=O)C1